## Geometry, computed (gas phase, Å, at the energy minimum)

### C#CCC(=O)/C=C/[C@H](O)CC(=O)O, C9H10O4

23
C9H10O4
O 0.26 -1.88 3.60
H 1.39 -2.41 0.72
H -0.99 1.21 -0.30
C -0.41 -0.80 -0.48
H -2.22 2.15 -2.66
C 1.05 -1.59 1.35
H 0.84 4.67 -1.21
C 0.26 3.92 -1.69
O -0.76 -0.03 1.73
H 2.29 -2.79 4.03
H -1.04 -1.99 1.15
C -0.75 0.63 -2.43
H -0.78 -0.33 2.65
H -1.05 2.06 -3.97
C -0.73 0.40 -0.96
C -0.39 3.08 -2.24
C -0.36 -1.15 0.97
O -0.49 -0.23 -3.24
O 2.32 -2.57 3.09
C -1.16 2.02 -2.89
C 1.13 -2.01 2.79
H 1.75 -0.76 1.20
H -0.15 -1.59 -1.18

Rotational constants (GHz): 1.618, 0.302, 0.283

### C#CCC(=O)/C=C/[C@H](O)CC(C)=O, C10H12O3

25
C10H12O3
C 0.78 1.40 1.44
H -1.81 -2.09 -3.05
C -1.07 -4.06 -2.88
H -0.68 -0.11 -1.79
C 2.07 3.16 2.78
H 1.96 2.62 3.72
H 0.81 0.76 2.32
O -0.78 -3.06 -0.29
H 1.65 1.14 0.83
H -0.52 2.83 -0.26
C 0.92 2.84 1.88
C -1.19 -5.24 -3.08
O 0.14 3.70 1.50
C -0.61 -0.30 0.30
H -1.29 -6.28 -3.25
C -0.69 -0.78 -0.95
O -0.51 1.91 -0.55
H -1.35 1.42 1.26
C -0.94 -2.63 -2.65
C -0.80 -2.24 -1.18
H -0.63 -1.00 1.13
C -0.50 1.15 0.63
H 3.01 2.83 2.33
H -0.08 -2.23 -3.18
H 2.11 4.23 2.98

Rotational constants (GHz): 2.928, 0.243, 0.232

### C#CCC(=O)/C=C\[C@H](O)CF, C8H9FO2

20
C8H9FO2
H -0.39 0.41 1.84
H 3.52 -1.21 -0.26
C -1.37 -0.32 0.03
O -1.32 -0.99 -0.98
H -3.44 0.06 -0.28
H 0.26 -2.08 -1.17
C -0.19 -0.01 0.86
H 3.34 -0.93 -2.01
F 3.43 0.72 -0.85
H 1.86 0.13 1.15
C 1.53 -0.69 -0.88
C 3.03 -0.60 -1.02
C -2.72 0.19 0.53
H -3.02 -0.45 1.35
O 1.22 -2.05 -1.06
C -2.62 2.73 1.34
C -2.68 1.58 0.98
H 1.07 -0.08 -1.67
H -2.58 3.74 1.65
C 1.08 -0.16 0.46

Rotational constants (GHz): 1.979, 0.551, 0.458

### C#CCC(=O)/C=C/[C@H](O)CO, C8H10O3

21
C8H10O3
C -0.59 -0.66 1.16
C 0.98 -1.64 -0.53
C -1.39 2.04 -0.09
H 1.70 0.86 -0.17
C -0.23 -0.86 -0.11
H 2.23 -1.55 0.92
H -3.15 1.67 1.01
H -0.07 -1.15 1.97
C -1.72 0.20 1.56
C 1.91 -0.71 -1.30
C -2.36 1.12 0.51
H 2.77 -1.27 -1.66
O 2.43 0.29 -0.43
O -2.15 0.20 2.69
H -2.81 0.51 -0.28
H 0.11 3.50 -0.97
C -0.59 2.81 -0.55
H 1.39 -0.27 -2.15
O 1.66 -2.24 0.55
H -0.78 -0.39 -0.91
H 0.67 -2.45 -1.20

Rotational constants (GHz): 1.516, 0.740, 0.559

### C#CCC(=O)/C=C\[C@H](O)CO, C8H10O3

21
C8H10O3
H 0.76 -1.30 -1.43
H 0.13 0.98 -1.75
H 1.41 -0.10 1.81
C -0.87 2.81 -0.06
O 1.62 -1.01 1.56
H -0.09 3.47 -0.45
C 0.49 -0.71 -0.56
C -1.91 2.64 -1.06
C 0.17 0.58 -0.75
H -0.07 -3.32 -0.07
H -3.54 2.34 -2.61
C 0.52 -1.43 0.77
C 0.72 -2.92 0.57
C -0.19 1.51 0.34
H -1.26 3.27 0.85
H -0.42 -1.26 1.30
C -2.78 2.48 -1.88
O 0.08 1.30 1.51
H 2.62 -2.73 0.43
H 0.67 -3.41 1.54
O 1.94 -3.19 -0.08

Rotational constants (GHz): 2.468, 0.518, 0.457

### C#CCC(=O)/C=C\[C@H](O)F, C7H7FO2

17
C7H7FO2
H -2.71 0.72 0.36
H 2.34 -2.49 -1.26
H -0.71 4.16 1.83
H 2.59 -0.72 0.26
H 0.13 -1.10 -2.22
H -1.77 0.07 1.70
O -1.15 -0.32 -1.23
H 0.96 0.80 1.00
C -1.73 0.72 0.83
C 0.67 0.07 0.26
O 0.94 -1.62 -2.36
C 1.40 -1.96 -1.12
C 1.59 -0.81 -0.16
F 0.53 -2.87 -0.51
C -1.00 3.18 1.55
C -1.34 2.06 1.24
C -0.75 0.11 -0.16

Rotational constants (GHz): 3.112, 0.684, 0.648